Vibrations (computed, gas phase, harmonic)

**O=S(=O)(N[C@@H]1CCCc2ccccc21)C1CCCC1, C15H21NO2S**

Vibrational wavenumbers, cm⁻¹: 24, 30, 47, 56, 70, 108, 138, 161, 193, 225, 243, 269, 278, 296, 357, 367, 375, 403, 440, 456, 474, 504, 522, 551, 560, 584, 603, 627, 642, 714, 723, 756, 773, 818, 839, 862, 885, 887, 916, 924, 929, 931, 945, 952, 959, 975, 1001, 1023, 1036, 1055, 1059, 1078, 1103, 1113, 1118, 1145, 1149, 1165, 1175, 1177, 1201, 1202, 1228, 1234, 1236, 1267, 1272, 1293, 1299, 1300, 1315, 1329, 1332, 1349, 1353, 1355, 1365, 1370, 1381, 1385, 1392, 1453, 1482, 1487, 1491, 1494, 1497, 1498, 1504, 1518, 1527, 1626, 1653, 3013, 3018, 3031, 3037, 3040, 3051, 3058, 3066, 3075, 3077, 3091, 3108, 3108, 3112, 3121, 3131, 3168, 3182, 3193, 3205, 3574
Zero-point energy: 903 kJ/mol
Entropy at 298.15 K (vibrations below 60 cm^-1 counted as 60): 555.6 J/(mol K)
Rotational constants (GHz): 0.646, 0.216, 0.175

**O=S(=O)(N[C@@H]1CCCc2ccccc21)c1nccc2c1NCC2, C17H19N3O2S**

Vibrational wavenumbers, cm⁻¹: 8, 22, 46, 62, 77, 118, 141, 159, 174, 176, 204, 230, 267, 281, 296, 320, 337, 348, 374, 414, 442, 460, 467, 483, 530, 539, 566, 570, 573, 578, 600, 616, 620, 658, 669, 736, 736, 749, 772, 778, 826, 851, 861, 868, 889, 894, 900, 921, 945, 952, 960, 967, 973, 998, 1002, 1042, 1060, 1060, 1078, 1086, 1105, 1110, 1139, 1174, 1175, 1182, 1193, 1197, 1207, 1222, 1223, 1233, 1235, 1264, 1295, 1302, 1306, 1329, 1336, 1346, 1355, 1370, 1377, 1380, 1391, 1403, 1408, 1440, 1473, 1480, 1481, 1489, 1494, 1502, 1503, 1532, 1535, 1616, 1628, 1654, 1656, 3011, 3013, 3016, 3032, 3044, 3049, 3074, 3096, 3116, 3118, 3126, 3167, 3170, 3180, 3189, 3199, 3204, 3552, 3606
Zero-point energy: 903 kJ/mol
Entropy at 298.15 K (vibrations below 60 cm^-1 counted as 60): 585.6 J/(mol K)
Rotational constants (GHz): 0.395, 0.180, 0.156